# Calculated acidities of CN(C)C(C)(C)CS(C)(=O)=O (isolated molecules, 298.15 K, machine-learned potential, ±2 kJ/mol)

ion formed: atom, deprotonation enthalpy (kJ/mol)
CN(C)C(C)(C)[CH-]S(C)(=O)=O: C, 1528
[CH2-]S(=O)(=O)CC(C)(C)N(C)C: C, 1534